Tautomers (computed, gas phase, 298.15 K, ±1.9 kJ/mol)

| tautomer A | tautomer B | ΔH (A to B) (kJ/mol) | ΔG (A to B) (kJ/mol) |
| --- | --- | --- | --- |
| Fc1cnc(S)nc1 | Fc1cnc(=S)[nH]c1 | 42.5 | 42.5 |
| Fc1ncc(S)cn1 | FC1=NCC(=S)C=N1 | 111.6 | 113.5 |
| N#Cc1cnc(C(N)=O)nc1 | N#Cc1cnc(C(=N)O)nc1 | 47.8 | 50.7 |
| N#Cc1cnc(Cc2ccccc2)nc1 | N#CC1=CNC(=Cc2ccccc2)N=C1 | 68.3 | 68.4 |
| N#Cc1cnc(S)nc1 | N#Cc1cnc(=S)[nH]c1 | 31.9 | 32.1 |
| N#Cc1ncc(C(N)=O)cn1 | N#Cc1ncc(C(=N)O)cn1 | 47.8 | 49.3 |